## Isomers of C7H12ClNO (computed, isolated molecules, 298.15 K, ±0.8 kJ/mol)

isomer                             relative enthalpy (kJ/mol)
CC[C@@H]1C[C@@H](/C=N\O)[C@@H]1Cl  5.3
CC[C@@H]1C[C@@H](/C=N\O)[C@H]1Cl   1.6
CC[C@@H]1C[C@@H](/C=N/O)[C@@H]1Cl  0.8
CC[C@@H]1C[C@@H](/C=N/O)[C@H]1Cl   0.0